Conformers (computed, gas phase, atoms numbered as in the SMILES, hydrogens last, machine-learned potential, ±0.1 kcal/mol):

ONc1cnnc([C@@H](F)CC[C@]2(O)CCCN2)c1:

conformer	shape	energy above the lowest (kcal/mol)
1	H19-O1-N2-C3 -121°; O1-N2-C3-C4 -160°; N6-C7-C8-F9 164°; C7-C8-C10-C11 177°; C8-C10-C11-C12 -179°	0.00
2	H19-O1-N2-C3 122°; O1-N2-C3-C4 -26°; N6-C7-C8-F9 166°; C7-C8-C10-C11 178°; C8-C10-C11-C12 -179°	0.37
3	H19-O1-N2-C3 120°; O1-N2-C3-C4 160°; N6-C7-C8-F9 161°; C7-C8-C10-C11 177°; C8-C10-C11-C12 177°	0.44
4	H19-O1-N2-C3 -121°; O1-N2-C3-C4 -160°; N6-C7-C8-F9 170°; C7-C8-C10-C11 -59°; C8-C10-C11-C12 -171°	0.72
5	H19-O1-N2-C3 121°; O1-N2-C3-C4 161°; N6-C7-C8-F9 141°; C7-C8-C10-C11 61°; C8-C10-C11-C12 167°	1.69

ONc1csnn1:

conformer	shape	energy above the lowest (kcal/mol)
1	H8-O1-N2-C3 126°; O1-N2-C3-C4 -27°	0.00
2	H8-O1-N2-C3 107°; O1-N2-C3-C4 123°	2.59